Conformers (calculated, isolated molecules, atoms numbered as in the SMILES, hydrogens last, from a machine-learned potential, ±0.004 eV)

CO[C@]1([Si](C)(C)C)CC[C@H]2CC[C@@H]3CCCCC[C@]321:

conformer: shape, ΔE (eV)
1: C1-O2-C3-Si4 102°; O2-C3-Si4-C5 46°, 0.000
2: C1-O2-C3-Si4 55°; O2-C3-Si4-C5 -76°, 0.074
3: C1-O2-C3-Si4 -82°; O2-C3-Si4-C5 -152°, 0.093
4: C1-O2-C3-Si4 -58°; O2-C3-Si4-C5 73°, 0.110
5: C1-O2-C3-Si4 45°; O2-C3-Si4-C5 -178°, 0.153

O=C(O)CCBCc1ccccc1:

1: O1-C2-O3-H14 7°; O1-C2-C4-C5 -92°; C2-C4-C5-B6 -69°; C4-C5-B6-C7 137°; C5-B6-C7-C8 -92°, 0.000
2: O1-C2-O3-H14 -1°; O1-C2-C4-C5 105°; C2-C4-C5-B6 175°; C4-C5-B6-C7 133°; C5-B6-C7-C8 -89°, 0.071
3: O1-C2-O3-H14 1°; O1-C2-C4-C5 -84°; C2-C4-C5-B6 172°; C4-C5-B6-C7 143°; C5-B6-C7-C8 -92°, 0.077
4: O1-C2-O3-H14 1°; O1-C2-C4-C5 -98°; C2-C4-C5-B6 180°; C4-C5-B6-C7 -179°; C5-B6-C7-C8 -1°, 0.090
5: O1-C2-O3-H14 0°; O1-C2-C4-C5 -148°; C2-C4-C5-B6 55°; C4-C5-B6-C7 171°; C5-B6-C7-C8 -95°, 0.092

CO/C=C/C(=O)CC(=O)O:

1: C1-O2-C3-C4 0°; C3-C4-C5-O6 0°; C4-C5-C7-C8 -180°; C5-C7-C8-O9 180°; C7-C8-O10-H18 0°; hydrogen bond O10-H···O6 1.70 Å, 0.000
2: C1-O2-C3-C4 0°; C3-C4-C5-O6 178°; C4-C5-C7-C8 -168°; C5-C7-C8-O9 167°; C7-C8-O10-H18 6°; hydrogen bond O10-H···O6 1.69 Å, 0.018
3: C1-O2-C3-C4 0°; C3-C4-C5-O6 0°; C4-C5-C7-C8 54°; C5-C7-C8-O9 -78°; C7-C8-O10-H18 -178°, 0.046
4: C1-O2-C3-C4 0°; C3-C4-C5-O6 -178°; C4-C5-C7-C8 68°; C5-C7-C8-O9 -108°; C7-C8-O10-H18 -178°, 0.059
5: C1-O2-C3-C4 180°; C3-C4-C5-O6 0°; C4-C5-C7-C8 -180°; C5-C7-C8-O9 180°; C7-C8-O10-H18 0°; hydrogen bond O10-H···O6 1.69 Å, 0.072

CO/C=C\C(=O)CC(=O)O:

1: C1-O2-C3-C4 -179°; C3-C4-C5-O6 179°; C4-C5-C7-C8 180°; C5-C7-C8-O9 180°; C7-C8-O10-H18 0°; hydrogen bond O10-H···O6 1.69 Å, 0.000
2: C1-O2-C3-C4 163°; C3-C4-C5-O6 179°; C4-C5-C7-C8 -65°; C5-C7-C8-O9 -14°; C7-C8-O10-H18 176°, 0.038
3: C1-O2-C3-C4 178°; C3-C4-C5-O6 180°; C4-C5-C7-C8 -180°; C5-C7-C8-O9 98°; C7-C8-O10-H18 177°, 0.074

CC(C)/C=C/CCO:

1: C1-C2-C4-C5 -122°; C4-C5-C6-C7 -107°; C5-C6-C7-O8 63°; C6-C7-O8-H22 -47°, 0.000
2: C1-C2-C4-C5 -124°; C4-C5-C6-C7 -106°; C5-C6-C7-O8 63°; C6-C7-O8-H22 -47°, 0.011
3: C1-C2-C4-C5 -3°; C4-C5-C6-C7 -107°; C5-C6-C7-O8 63°; C6-C7-O8-H22 -47°, 0.014
4: C1-C2-C4-C5 118°; C4-C5-C6-C7 14°; C5-C6-C7-O8 65°; C6-C7-O8-H22 -49°, 0.060
5: C1-C2-C4-C5 118°; C4-C5-C6-C7 -116°; C5-C6-C7-O8 -177°; C6-C7-O8-H22 -179°, 0.068

c1coc(CCC2CCCCC2)n1:

1: O3-C4-C5-C6 -63°; C4-C5-C6-C7 -54°; C5-C6-C7-C8 178°; C6 on C7 equatorial, 0.000
2: O3-C4-C5-C6 102°; C4-C5-C6-C7 -57°; C5-C6-C7-C8 -63°; C6 on C7 equatorial, 0.022
3: O3-C4-C5-C6 -72°; C4-C5-C6-C7 -178°; C5-C6-C7-C8 171°; C6 on C7 equatorial, 0.038
4: O3-C4-C5-C6 -59°; C4-C5-C6-C7 -61°; C5-C6-C7-C8 77°; C6 on C7 equatorial, 0.053
5: O3-C4-C5-C6 -135°; C4-C5-C6-C7 79°; C5-C6-C7-C8 175°; C6 on C7 equatorial, 0.057